Enthalpies of isomers (computed, isolated molecules, 298.15 K, from a machine-learned potential, ±1.3 kJ/mol):

**C10H8BClN4O3S**

{"isomer": "NC(=O)OB(O)c1nnsc1/N=C/c1cccc(Cl)c1", "relative_enthalpy_kj_per_mol": 0}
{"isomer": "NC(=O)OB(O)c1nnsc1/N=C\\c1cccc(Cl)c1", "relative_enthalpy_kj_per_mol": 15}

**C18H24N2S3**

{"isomer": "C[C@@H](c1cnsc1)[C@@H]1C[C@@H]2CCSC[C@@H]2[C@@H](Cc2ccsn2)C1", "relative_enthalpy_kj_per_mol": 0}
{"isomer": "C[C@@H](c1cnsc1)[C@@H]1C[C@@H](Cc2ccsn2)[C@H]2CSCC[C@H]2C1", "relative_enthalpy_kj_per_mol": 0}
{"isomer": "C[C@@H](c1cnsc1)[C@@H]1C[C@@H](Cc2ccsn2)[C@@H]2CSCC[C@H]2C1", "relative_enthalpy_kj_per_mol": 17}
{"isomer": "C[C@@H](c1cnsc1)[C@@H]1C[C@H]2CCSC[C@H]2[C@H](Cc2ccsn2)C1", "relative_enthalpy_kj_per_mol": 18}

**C7H10FNO2**

{"isomer": "C=C[C@@H](CF)N/C=C\\C(=O)O", "relative_enthalpy_kj_per_mol": 0}
{"isomer": "C=C[C@@H](CF)N/C=C/C(=O)O", "relative_enthalpy_kj_per_mol": 12}

**C6H6O3**

{"isomer": "CCC1=CC(=O)OC1=O", "relative_enthalpy_kj_per_mol": 0}
{"isomer": "C#C[C@@H](CC=O)C(=O)O", "relative_enthalpy_kj_per_mol": 178}
{"isomer": "C#CCOC(=O)/C=C\\O", "relative_enthalpy_kj_per_mol": 217}

**C5H11FS**

{"isomer": "CSCC(C)(C)F", "relative_enthalpy_kj_per_mol": 0}
{"isomer": "CSCC[C@@H](C)F", "relative_enthalpy_kj_per_mol": 17}
{"isomer": "CSC(C)(C)CF", "relative_enthalpy_kj_per_mol": 22}
{"isomer": "CCC[C@@H](F)SC", "relative_enthalpy_kj_per_mol": 24}
{"isomer": "CS[C@@H](C)CCF", "relative_enthalpy_kj_per_mol": 31}
{"isomer": "FCCCCCS", "relative_enthalpy_kj_per_mol": 31}
{"isomer": "CSC[C@@H](C)CF", "relative_enthalpy_kj_per_mol": 31}
{"isomer": "CC(C)CSCF", "relative_enthalpy_kj_per_mol": 32}
{"isomer": "CSCCCCF", "relative_enthalpy_kj_per_mol": 37}
{"isomer": "CCCSCCF", "relative_enthalpy_kj_per_mol": 39}

**C2H5ClO2**

{"isomer": "OC(O)CCl", "relative_enthalpy_kj_per_mol": 0}
{"isomer": "CO[C@@H](O)Cl", "relative_enthalpy_kj_per_mol": 37}
{"isomer": "OCOCCl", "relative_enthalpy_kj_per_mol": 48}